## Enthalpies of homolysis of C=CC(N=C=O)C(=O)OC (computed, gas phase, 298.15 K, ±2 kJ/mol)

bond: radicals formed; enthalpy of homolysis (kJ/mol)
C-H: [CH]=CC(N=C=O)C(=O)OC + [H]; 469.7
C-H: C=[C]C(N=C=O)C(=O)OC + [H]; 463.5
C-O: C=CC([C]=O)N=C=O + C[O]; 422.2
C-H: [CH2]OC(=O)C(C=C)N=C=O + [H]; 419.3
C-O: C=CC(N=C=O)C([O])=O + [CH3]; 378.2
C-C: [CH]=C + COC(=O)[CH]N=C=O; 359.2
C-H: C=C[C](N=C=O)C(=O)OC + [H]; 307.6
C-C: C=C[CH]N=C=O + CO[C]=O; 304.7
C-N: C=C[CH]C(=O)OC + [N]=C=O; 301.5